Geometry, computed (isolated molecules, Å, at the energy minimum)

9
C2H3N3S
C 1.05 -0.20 -0.21
N -2.23 -0.37 0.88
N -3.33 -0.18 1.03
H 1.52 -0.97 0.38
H -0.75 0.83 -0.67
H 3.03 0.94 -0.68
S 2.00 0.60 -1.45
C -0.25 0.06 -0.09
N -1.04 -0.70 0.81
SMILES: [N-]=[N+]=N/C=C/S

9
C2H3N3S
N 0.95 0.20 -0.27
C -0.21 -0.56 0.01
N 1.95 -0.44 -0.61
H -2.21 -0.57 0.60
H -0.15 -1.63 -0.11
S -1.58 1.75 0.63
N 2.92 -0.92 -0.94
C -1.34 0.04 0.40
H -0.34 2.12 0.30
SMILES: [N-]=[N+]=N/C=C\S

22
C7H10FNO3
N -0.37 -0.51 0.74
H 1.21 -0.81 -2.57
O 0.78 2.52 -0.88
H -1.06 -1.34 3.79
H -0.15 -2.59 2.94
C 0.14 -0.63 -2.48
C -0.81 -1.72 2.81
C 0.44 0.32 -0.11
O 0.50 2.21 -3.08
H -0.41 2.11 0.77
C 0.53 1.78 0.34
H -0.28 -0.41 -3.46
H -0.89 -1.24 0.29
C 0.39 1.81 -1.95
H 1.46 -0.08 -0.19
C -0.05 -0.66 2.06
O 0.80 0.04 2.59
C -0.16 0.47 -1.50
H 1.34 1.98 1.02
F -0.45 -1.80 -2.01
H -1.71 -2.04 2.29
H -1.24 0.59 -1.41
SMILES: CC(=O)N[C@@H]1COC(=O)[C@H]1CF

29
C9H19N
C -0.15 -0.02 -0.40
H -1.47 0.35 2.79
C 0.46 -1.15 -1.24
H 0.62 1.65 2.45
C 0.14 2.35 0.47
H 1.04 -1.55 -3.29
C -0.40 -2.41 -1.21
H -0.76 2.71 2.40
H 0.28 -1.44 2.60
C 0.66 -0.72 -2.69
H 1.36 0.10 -2.79
H 1.31 -0.44 1.85
H -1.08 0.30 -0.90
C 0.77 1.20 -0.31
H 1.43 -1.40 -0.81
H 1.02 1.55 -1.32
H -0.29 -0.41 -3.14
H -1.42 -2.20 -1.53
H 0.83 3.19 0.53
H -0.43 -2.85 -0.21
H -0.75 2.70 -0.06
C -1.19 0.69 1.79
C -0.57 -0.47 1.01
N 0.57 -1.11 1.69
H 0.01 -3.16 -1.89
H -2.12 0.98 1.28
H 1.72 0.91 0.15
C -0.27 1.90 1.87
H -1.33 -1.25 0.91
SMILES: CC(C)[C@@H]1CCCC[C@@H]1N